Conformers of C=C[C@H]1C[C@H](P(C)C)[C@@]1(NC)Oc1nnc(Sc2cn[nH]c2)s1 (computed, isolated molecules, atoms numbered as in the SMILES, hydrogens last, machine-learned potential, ±0.4 kJ/mol)

{"conformer": "1", "shape": "C1-C2-C3-C4 5°; C4-C5-P6-C7 -35°; C5-C9-N10-C11 83°; C5-C9-O12-C13 172°; C9-O12-C13-N14 -8°", "energy_above_the_lowest_kj_per_mol": 0.0}
{"conformer": "2", "shape": "C1-C2-C3-C4 12°; C4-C5-P6-C7 -180°; C5-C9-N10-C11 -168°; C5-C9-O12-C13 -73°; C9-O12-C13-N14 -3°; hydrogen bond N10-H···N14 2.26 Å", "energy_above_the_lowest_kj_per_mol": 0.6}
{"conformer": "3", "shape": "C1-C2-C3-C4 125°; C4-C5-P6-C7 -61°; C5-C9-N10-C11 -174°; C5-C9-O12-C13 -75°; C9-O12-C13-N14 0°; hydrogen bond N10-H···N14 2.27 Å", "energy_above_the_lowest_kj_per_mol": 4.2}
{"conformer": "4", "shape": "C1-C2-C3-C4 6°; C4-C5-P6-C7 165°; C5-C9-N10-C11 81°; C5-C9-O12-C13 170°; C9-O12-C13-N14 -5°", "energy_above_the_lowest_kj_per_mol": 4.5}
{"conformer": "5", "shape": "C1-C2-C3-C4 124°; C4-C5-P6-C7 -37°; C5-C9-N10-C11 72°; C5-C9-O12-C13 175°; C9-O12-C13-N14 6°; hydrogen bond N10-H···N14 2.25 Å", "energy_above_the_lowest_kj_per_mol": 5.1}